Heats of reaction (computed, isolated molecules, 298.15 K, from a machine-learned potential, ±0.6 kcal/mol)

{"reaction": "O=P(O)(O)OCCCF + C (methane) = CCF + CCOP(=O)(O)O", "type": "exchange of groups with methane", "reaction_enthalpy_kcal_per_mol": 3.2, "delta_g_kcal_per_mol": -0.2}
{"reaction": "O=P(O)(O)OCCCF + O (water) = O=P(O)(O)O (phosphoric acid) + OCCCF", "type": "hydrolysis of the phosphate", "reaction_enthalpy_kcal_per_mol": 4.2, "delta_g_kcal_per_mol": 2.1}
{"reaction": "O=P(O)(O)OCCCF + ClCl (chlorine) = O=P(O)(O)OCCC(F)Cl + Cl (hydrogen chloride)", "type": "chlorination of a saturated carbon", "reaction_enthalpy_kcal_per_mol": -29.9, "delta_g_kcal_per_mol": -30.1}
{"reaction": "O=P(O)(O)OCCCF + C (methane) = CCCF + COP(=O)(O)O (methyl phosphate)", "type": "exchange of groups with methane", "reaction_enthalpy_kcal_per_mol": 6.7, "delta_g_kcal_per_mol": 3.2}
{"reaction": "O=P(O)(O)OCCCF + ClCl (chlorine) = O=P(O)(O)OCC(Cl)CF + Cl (hydrogen chloride)", "type": "chlorination of a saturated carbon", "reaction_enthalpy_kcal_per_mol": -28.1, "delta_g_kcal_per_mol": -27.6}
{"reaction": "O=S(=O)(O)OCCCS + O (water) = O=S(=O)(O)O + OCCCS", "type": "hydrolysis of the sulfonate or sulfate", "reaction_enthalpy_kcal_per_mol": 6.2, "delta_g_kcal_per_mol": 4.6}
{"reaction": "O=S(=O)(O)OCCCS + C (methane) = CCCOS(=O)(=O)O + CS (methanethiol)", "type": "exchange of groups with methane", "reaction_enthalpy_kcal_per_mol": 3.7, "delta_g_kcal_per_mol": 1.2}
{"reaction": "O=S(=O)(O)OCCCS + ClCl (chlorine) = O=S(=O)(O)OC(Cl)CCS + Cl (hydrogen chloride)", "type": "chlorination of a saturated carbon", "reaction_enthalpy_kcal_per_mol": -28.8, "delta_g_kcal_per_mol": -27.2}
{"reaction": "O=S(=O)(O)OCCCS + ClCl (chlorine) = O=S(=O)(O)OCCC(S)Cl + Cl (hydrogen chloride)", "type": "chlorination of a saturated carbon", "reaction_enthalpy_kcal_per_mol": -26.4, "delta_g_kcal_per_mol": -26.0}
{"reaction": "O=S(=O)(O)OCCCS + C (methane) = CCCS + COS(=O)(=O)O", "type": "exchange of groups with methane", "reaction_enthalpy_kcal_per_mol": 6.2, "delta_g_kcal_per_mol": 3.3}
{"reaction": "O=[N+]([O-])CCCC1CC1 + [H][H] (hydrogen) = CC(C)CCC[N+](=O)[O-]", "type": "opening of the three-membered ring with hydrogen", "reaction_enthalpy_kcal_per_mol": -37.0, "delta_g_kcal_per_mol": -29.5}
{"reaction": "O=[N+]([O-])CCCC1CC1 + ClCl (chlorine) = O=[N+]([O-])CCCC1(Cl)CC1 + Cl (hydrogen chloride)", "type": "chlorination of a saturated carbon", "reaction_enthalpy_kcal_per_mol": -30.9, "delta_g_kcal_per_mol": -30.0}
{"reaction": "O=[N+]([O-])CCCC1CC1 + [H][H] (hydrogen) = CCCCCC[N+](=O)[O-]", "type": "opening of the three-membered ring with hydrogen", "reaction_enthalpy_kcal_per_mol": -35.8, "delta_g_kcal_per_mol": -28.8}
{"reaction": "O=[N+]([O-])CCCC1CC1 + ClCl (chlorine) = O=[N+]([O-])CCC(Cl)C1CC1 + Cl (hydrogen chloride)", "type": "chlorination of a saturated carbon", "reaction_enthalpy_kcal_per_mol": -31.6, "delta_g_kcal_per_mol": -31.1}
{"reaction": "O=[N+]([O-])CCCC1CC1 + C (methane) = CCCC1CC1 + C[N+](=O)[O-] (nitromethane)", "type": "exchange of groups with methane", "reaction_enthalpy_kcal_per_mol": 5.7, "delta_g_kcal_per_mol": 2.4}
{"reaction": "O=[N+]([O-])CCCC1CC1 + C (methane) = CCC1CC1 (ethylcyclopropane) + CC[N+](=O)[O-]", "type": "exchange of groups with methane", "reaction_enthalpy_kcal_per_mol": 3.6, "delta_g_kcal_per_mol": 0.8}
{"reaction": "O=[N+]([O-])CCCC1CC1 + 3 [H][H] (hydrogen) = NCCCC1CC1 + 2 O (water)", "type": "reduction of the nitro group with hydrogen", "reaction_enthalpy_kcal_per_mol": -101.3, "delta_g_kcal_per_mol": -98.7}
{"reaction": "O=[N+]([O-])CCCCF + ClCl (chlorine) = O=[N+]([O-])C(Cl)CCCF + Cl (hydrogen chloride)", "type": "chlorination of a saturated carbon", "reaction_enthalpy_kcal_per_mol": -25.1, "delta_g_kcal_per_mol": -24.7}
{"reaction": "O=[N+]([O-])CCCCF + C (methane) = CCC[N+](=O)[O-] + CCF", "type": "exchange of groups with methane", "reaction_enthalpy_kcal_per_mol": 2.2, "delta_g_kcal_per_mol": -0.1}
{"reaction": "O=[N+]([O-])CCCCF + C (methane) = CCCF + CC[N+](=O)[O-]", "type": "exchange of groups with methane", "reaction_enthalpy_kcal_per_mol": 2.9, "delta_g_kcal_per_mol": 0.4}
{"reaction": "O=[N+]([O-])CCCCF + ClCl (chlorine) = O=[N+]([O-])CCC(Cl)CF + Cl (hydrogen chloride)", "type": "chlorination of a saturated carbon", "reaction_enthalpy_kcal_per_mol": -28.7, "delta_g_kcal_per_mol": -28.1}
{"reaction": "O=[N+]([O-])CCCCF + 3 [H][H] (hydrogen) = NCCCCF + 2 O (water)", "type": "reduction of the nitro group with hydrogen", "reaction_enthalpy_kcal_per_mol": -101.9, "delta_g_kcal_per_mol": -99.0}